## Enthalpies of isomers of C11H11NO3 (computed, gas phase, 298.15 K, from a machine-learned potential, ±1 kJ/mol)

isomer: ΔH relative to the lowest isomer listed (kJ/mol)
- CCC(=O)/C=C\c1ccc([N+](=O)[O-])cc1: 19
- CCC(=O)/C=C/c1ccc([N+](=O)[O-])cc1: 0